Proton affinities (calculated, gas phase, 298.15 K, ±0.02 eV)

NC(=O)N1CCC(C2CC2)CC1=O:

ion formed	atom	proton affinity (eV)
NC(=[OH+])N1CCC(C2CC2)CC1=O	O	9.412
NC(=O)N1CCC(C2CC2)CC1=[OH+]	O	9.412

COC(=O)CC(C)CC(C)C:

ion formed	atom	proton affinity (eV)
COC(=[OH+])CC(C)CC(C)C	O	8.746

CN(c1cccc2ncnnc12)C1CCCCS1:

ion formed	atom	proton affinity (eV)
CN(c1cccc2ncn[nH+]c12)C1CCCCS1	N	9.835
CN(c1cccc2nc[nH+]nc12)C1CCCCS1	N	9.816
CN(c1cccc2[nH+]cnnc12)C1CCCCS1	N	9.571
CN(c1cccc2ncnnc12)C1CCCC[SH+]1	S	9.285

COC(=O)C1COC(=O)C1C(C)C:

ion formed	atom	proton affinity (eV)
COC(=O)C1COC(=[OH+])C1C(C)C	O	8.820
COC(=[OH+])C1COC(=O)C1C(C)C	O	8.419
COC(=O)C1C[OH+]C(=O)C1C(C)C	O	8.150
C[OH+]C(=O)C1COC(=O)C1C(C)C	O	7.714

[SiH3]c1ccc(S)s1:

ion formed	atom	proton affinity (eV)
[SiH3]c1ccc([SH2+])s1	S	8.057

NC(=O)c1ccc(OC(F)(F)F)s1:

ion formed	atom	proton affinity (eV)
NC(=[OH+])c1ccc(OC(F)(F)F)s1	O	9.062
NC(=O)c1ccc([OH+]C(F)(F)F)s1	O	6.876

N#Cc1ccc(C#[N+][O-])cc1:

ion formed	atom	proton affinity (eV)
[NH+]#Cc1ccc(C#[N+][O-])cc1	N	8.195